Conformers, calculated (isolated molecules, atoms numbered as in the SMILES, hydrogens last, from a machine-learned potential, ±0.1 kcal/mol)

**Cc1ccccc1/N=C(\B(O)OC(=O)O)n1cccc1**

conformer: shape, relative energy (kcal/mol)
1: C6-C7-N8-C9 60°; N8-C9-B10-O11 -122°; C9-B10-O11-H28 177°; C9-B10-O12-C13 -174°; B10-O12-C13-O14 -3°; hydrogen bond O11-H···O14 1.87 Å, 0.00
2: C6-C7-N8-C9 63°; N8-C9-B10-O11 72°; C9-B10-O11-H28 -178°; C9-B10-O12-C13 178°; B10-O12-C13-O14 2°; hydrogen bond O11-H···O14 1.89 Å, 1.05
3: C6-C7-N8-C9 59°; N8-C9-B10-O11 63°; C9-B10-O11-H28 -178°; C9-B10-O12-C13 15°; B10-O12-C13-O14 23°, 3.65
4: C6-C7-N8-C9 -56°; N8-C9-B10-O11 121°; C9-B10-O11-H28 2°; C9-B10-O12-C13 -14°; B10-O12-C13-O14 -28°, 3.69
5: C6-C7-N8-C9 -57°; N8-C9-B10-O11 121°; C9-B10-O11-H28 3°; C9-B10-O12-C13 -18°; B10-O12-C13-O14 -32°, 4.21

**C=CC(=O)CC(=O)COC**

1: C1-C2-C3-O4 -180°; C2-C3-C5-C6 174°; C3-C5-C6-O7 117°; C5-C6-C8-O9 -20°; C6-C8-O9-C10 168°, 0.00
2: C1-C2-C3-O4 -2°; C2-C3-C5-C6 167°; C3-C5-C6-O7 120°; C5-C6-C8-O9 -20°; C6-C8-O9-C10 167°, 0.48
3: C1-C2-C3-O4 1°; C2-C3-C5-C6 171°; C3-C5-C6-O7 118°; C5-C6-C8-O9 -20°; C6-C8-O9-C10 170°, 0.49
4: C1-C2-C3-O4 -170°; C2-C3-C5-C6 -85°; C3-C5-C6-O7 97°; C5-C6-C8-O9 172°; C6-C8-O9-C10 77°, 1.32
5: C1-C2-C3-O4 168°; C2-C3-C5-C6 87°; C3-C5-C6-O7 -98°; C5-C6-C8-O9 41°; C6-C8-O9-C10 -171°, 1.36

**O=C(/C=C(\O)[SiH3])CC1CCC1**

1: O1-C2-C3-C4 0°; C3-C4-O5-H13 0°; O1-C2-C7-C8 -4°; C2-C7-C8-C9 -174°; hydrogen bond O5-H···O1 1.69 Å, 0.00
2: O1-C2-C3-C4 0°; C3-C4-O5-H13 0°; O1-C2-C7-C8 100°; C2-C7-C8-C9 -170°; hydrogen bond O5-H···O1 1.68 Å, 0.16
3: O1-C2-C3-C4 2°; C3-C4-O5-H13 0°; O1-C2-C7-C8 -98°; C2-C7-C8-C9 63°; hydrogen bond O5-H···O1 1.67 Å, 0.19
4: O1-C2-C3-C4 0°; C3-C4-O5-H13 0°; O1-C2-C7-C8 -94°; C2-C7-C8-C9 -178°; hydrogen bond O5-H···O1 1.67 Å, 0.31

**O=[N+]([O-])[C@@H](O)c1ccnnn1**

1: O1-N2-C4-O5 -22°; N2-C4-O5-H13 92°; N2-C4-C6-C7 73°; hydrogen bond O5-H···N11 2.07 Å, 0.00
2: O1-N2-C4-O5 -157°; N2-C4-O5-H13 -39°; N2-C4-C6-C7 -80°, 2.38

**CC(=O)CN=C=S**

1: C1-C2-C4-N5 -177°; C2-C4-N5-C6 -3°, 0.00
2: C1-C2-C4-N5 -7°; C2-C4-N5-C6 53°, 0.13
3: C1-C2-C4-N5 9°; C2-C4-N5-C6 46°, 0.15

**C[Si@@](CCl)(COc1nnn[nH]1)[C@H](Cl)C(=O)Oc1ncno1**

1: C1-Si2-C3-Cl4 -62°; C1-Si2-C5-O6 178°; Si2-C5-O6-C7 -160°; C5-O6-C7-N8 -16°; C1-Si2-C12-Cl13 -49°; hydrogen bond N11-H···N18 2.01 Å, 0.00
2: C1-Si2-C3-Cl4 180°; C1-Si2-C5-O6 52°; Si2-C5-O6-C7 178°; C5-O6-C7-N8 7°; C1-Si2-C12-Cl13 51°, 3.40
3: C1-Si2-C3-Cl4 -28°; C1-Si2-C5-O6 75°; Si2-C5-O6-C7 177°; C5-O6-C7-N8 8°; C1-Si2-C12-Cl13 67°; hydrogen bond N11-H···N18 1.96 Å, 3.48
4: C1-Si2-C3-Cl4 -52°; C1-Si2-C5-O6 60°; Si2-C5-O6-C7 176°; C5-O6-C7-N8 11°; C1-Si2-C12-Cl13 44°; hydrogen bond N11-H···N18 2.02 Å, 3.76
5: C1-Si2-C3-Cl4 -67°; C1-Si2-C5-O6 161°; Si2-C5-O6-C7 170°; C5-O6-C7-N8 -23°; C1-Si2-C12-Cl13 17°; hydrogen bond N11-H···N18 1.99 Å, 3.79